Calculated enthalpies of homolysis of C=CCOC(=O)C(N)C(N)=O (isolated molecules, 298.15 K, ±0.02 eV):

{"bond": "C-C", "radicals_formed": "vinyl radical, [CH]=C + [CH2]OC(=O)C(N)C(N)=O", "enthalpy_of_homolysis_ev": 4.345}
{"bond": "C-O", "radicals_formed": "allyl radical, [CH2]C=C + NC(=O)C(N)C([O])=O", "enthalpy_of_homolysis_ev": 3.269}
{"bond": "C-O", "radicals_formed": "C=CC[O] + NC(=O)C(N)[C]=O", "enthalpy_of_homolysis_ev": 4.396}
{"bond": "C-C", "radicals_formed": "C=CCO[C]=O + N[CH]C(N)=O", "enthalpy_of_homolysis_ev": 3.260}
{"bond": "C-N", "radicals_formed": "C=CCOC(=O)[CH]C(N)=O + amino radical, [NH2]", "enthalpy_of_homolysis_ev": 3.422}
{"bond": "C-C", "radicals_formed": "C=CCOC(=O)[CH]N + N[C]=O", "enthalpy_of_homolysis_ev": 2.972}
{"bond": "C-N", "radicals_formed": "C=CCOC(=O)C(N)[C]=O + amino radical, [NH2]", "enthalpy_of_homolysis_ev": 4.393}
{"bond": "C-H", "radicals_formed": "[CH]=CCOC(=O)C(N)C(N)=O + hydrogen atom, [H]", "enthalpy_of_homolysis_ev": 4.838}
{"bond": "C-H", "radicals_formed": "C=[C]COC(=O)C(N)C(N)=O + hydrogen atom, [H]", "enthalpy_of_homolysis_ev": 4.767}
{"bond": "C-H", "radicals_formed": "C=C[CH]OC(=O)C(N)C(N)=O + hydrogen atom, [H]", "enthalpy_of_homolysis_ev": 3.652}
{"bond": "C-H", "radicals_formed": "C=CCOC(=O)[C](N)C(N)=O + hydrogen atom, [H]", "enthalpy_of_homolysis_ev": 3.091}
{"bond": "N-H", "radicals_formed": "C=CCOC(=O)C([NH])C(N)=O + hydrogen atom, [H]", "enthalpy_of_homolysis_ev": 4.421}
{"bond": "N-H", "radicals_formed": "C=CCOC(=O)C(N)C([NH])=O + hydrogen atom, [H]", "enthalpy_of_homolysis_ev": 5.002}